**Calculated enthalpies of isomers (isolated molecules, 298.15 K)**

**C4H7NOS (±1.4 kJ/mol)**

isomer,ΔH relative to the lowest isomer listed (kJ/mol)
OCCCN=C=S,0
CSC(=N)CC=O,6
C[S@@](=O)/C=C/C=N,120

**C9H13N3O (±2 kJ/mol)**

isomer,ΔH relative to the lowest isomer listed (kJ/mol)
CC(=O)c1cc(C(C)C)nc(N)n1,0
CC(=O)Nc1cnc(C(C)C)nc1,26
CC(=O)Nc1cc(N(C)C)ccn1,38
C=C[C@@H](N/C=C\CC#N)NC(C)=O,163
CCOc1nnnc2c1CCCC2,213

**C8H8O4 (±0.9 kJ/mol)**

isomer,ΔH relative to the lowest isomer listed (kJ/mol)
C#C/C(O)=C/C(=O)COC(C)=O,0
C#C/C(O)=C\C(=O)COC(C)=O,38

**C9H16N6O3 (±1.2 kJ/mol)**

isomer,ΔH relative to the lowest isomer listed (kJ/mol)
CN(c1nnon1)[C@@H](O)[C@@]1(C(N)=O)CCCNC1,0
CN(c1nnon1)[C@@H](O)[C@]1(C(N)=O)CCCNC1,8

**C12H14N4O4S2 (±1.3 kJ/mol)**

isomer,ΔH relative to the lowest isomer listed (kJ/mol)
CO/C(=N/O)c1nc([C@@H](C)CSc2c[nH]cc2[N+](=O)[O-])cs1,0
CO/C(=N\O)c1nc([C@@H](C)CSc2c[nH]cc2[N+](=O)[O-])cs1,24

**C7H8ClNS (±1.9 kJ/mol)**

isomer,ΔH relative to the lowest isomer listed (kJ/mol)
Cl[C@@H]1CCc2cnsc2C1,0
CSc1cccc(CCl)n1,19
SC[C@@H](Cl)c1ccncc1,28
S[C@@H](Cl)Cc1ccncc1,34
ClCSCc1ccncc1,40
CCSc1cnccc1Cl,41
ClC[N@@]1C[C@@H]1c1cccs1,154
C=C[C@@H](CCl)S/C=C\C#N,162